Electron affinities of radicals, calculated (isolated molecules, 298.15 K, from a machine-learned potential, ±2 kJ/mol)

| radical | anion | electron affinity (kJ/mol) |
| --- | --- | --- |
| C=CC1=CC(C(F)(F)F)=N[N]1 | C=Cc1cc(C(F)(F)F)n[n-]1 | 334 |